# Tautomeric equilibria (computed, gas phase, 298.15 K, ±0.2 to 0.7 kcal/mol)

tautomer A,tautomer B,ΔH (A to B) (kcal/mol),ΔG (A to B) (kcal/mol),B at equilibrium (%)
CSc1cccc(S(=O)(=O)NC=C(N)O)c1,CSc1cccc(S(=O)(=O)NCC(N)=O)c1,-22.8,-22.4,>99
CSc1cccc(S(=O)(=O)NCC(=N)O)c1,CSc1cccc(S(=O)(=O)NCC(N)=O)c1,-13.8,-13.5,>99
S=C1CC1,SC1=CC1,14.0,12.8,<1
CCOc1c(Cl)n[nH]c1C(=O)C(=O)OP(C)C,CCOc1c(C(=O)C(=O)OP(C)C)n[nH]c1Cl,4.9,4.5,<1
CCOC1=C(Cl)N=NC1C(=O)C(=O)OP(C)C,CCOc1c(C(=O)C(=O)OP(C)C)n[nH]c1Cl,-23.5,-23.5,>99
CCOC1=C(Cl)N=NC1=C(O)C(=O)OP(C)C,CCOc1c(C(=O)C(=O)OP(C)C)n[nH]c1Cl,-19.3,-20.1,>99
CN(C)c1cccc(C(O)=CC(C)(C)C)c1,CN(C)c1cccc(C(=O)CC(C)(C)C)c1,-13.3,-13.0,>99